Geometry, computed (isolated molecules, Å, at the energy minimum)

CSCC(=O)Nc1cccc(S(C)(=O)=O)c1, C10H13NO3S2:

Rotational constants (GHz): 0.790, 0.202, 0.173

29
CSCC(=O)Nc1cccc(S(C)(=O)=O)c1
C -2.057 -1.153 1.566
H -0.639 0.756 -4.276
C -0.621 -0.254 -0.149
H -0.047 3.042 2.823
H -2.921 -1.743 1.837
H 0.576 2.961 4.497
C 0.168 0.338 0.839
C -1.743 -1.000 0.218
H 1.916 -1.703 -2.536
O 0.775 0.137 4.591
C -0.170 0.171 2.172
H 3.393 -1.175 -3.361
C -0.111 -0.124 -3.907
C 2.319 -1.300 -3.464
S 1.628 0.327 -3.814
H -2.348 -1.458 -0.546
H 2.113 -1.980 -4.286
C -0.009 2.452 3.734
C -1.278 -0.576 2.558
S 0.837 0.936 3.404
O 2.098 1.263 2.804
O -1.774 -1.269 -2.649
C -0.788 -0.559 -2.611
N -0.221 -0.062 -1.478
H -1.500 -0.714 3.607
H -0.262 -0.925 -4.628
H 1.053 0.907 0.583
H 0.621 0.476 -1.629
H -1.006 2.228 4.103

c1ccc2cc(CCC[C@@H]3C[C@H](COc4ncon4)C3)ccc2c1, C20H22N2O2:

Rotational constants (GHz): 0.332, 0.221, 0.156

46
c1ccc2cc(CCC[C@@H]3C[C@H](COc4ncon4)C3)ccc2c1
C 1.556 0.501 -1.710
C -1.387 0.953 1.710
H -1.931 -0.126 -3.701
H 4.176 0.833 1.384
H 1.725 -2.604 -0.356
H 2.394 2.127 3.122
H -0.003 1.236 -2.967
C -1.736 -3.256 -2.384
C 2.153 0.338 1.956
C -3.959 -0.672 -0.812
H 4.153 -0.150 -0.849
N -3.148 -0.400 0.157
C 1.356 -1.762 -0.931
H -2.171 0.541 2.346
C -0.581 -3.131 -1.654
H -0.782 0.127 1.333
O -1.988 1.631 0.590
H 0.731 2.187 0.636
C 3.340 -0.415 -0.169
C -2.225 -2.165 -3.136
H -4.481 -1.595 -0.992
C -0.557 1.965 2.452
C 2.067 -0.588 -0.954
H 3.609 -1.366 0.295
H -3.135 -2.275 -3.712
H -0.202 -3.965 -1.078
H 0.878 3.513 1.799
C -2.805 0.896 -0.146
H 2.571 -0.339 2.708
H 0.151 0.267 3.749
C 1.591 1.577 2.629
C -1.553 -0.969 -3.139
C -0.354 -0.817 -2.401
H 2.943 1.612 0.418
N -3.359 1.391 -1.225
C 3.208 0.670 0.905
C 0.354 1.316 3.526
H 1.333 -0.204 1.478
H 2.110 1.431 -1.735
H 0.367 1.873 4.460
H -1.206 2.761 2.814
C 0.704 2.444 1.696
C 0.143 -1.913 -1.652
O -4.155 0.317 -1.670
H -2.273 -4.194 -2.388
C 0.380 0.396 -2.403

c1ccc2cc(CCC[C@@H]3C[C@@H](COc4ncon4)C3)ccc2c1, C20H22N2O2:

Rotational constants (GHz): 0.360, 0.204, 0.154

46
c1ccc2cc(CCC[C@@H]3C[C@@H](COc4ncon4)C3)ccc2c1
H 1.228 0.686 0.824
C 4.824 0.474 -1.652
O 2.265 2.076 -0.291
H 5.590 0.204 -2.360
H 2.670 -2.474 -0.115
C -3.449 -1.227 0.956
C -2.892 1.283 0.742
H 3.228 -2.256 -2.502
O 4.753 -0.246 -0.536
C 1.896 -2.265 -0.841
C -1.383 1.415 0.770
H -0.925 0.449 0.577
C 0.205 -2.222 0.974
N 3.958 1.423 -1.751
C -0.105 -1.681 -2.705
C 3.273 1.273 -0.569
H -1.339 -2.084 2.432
C 0.355 2.655 1.023
C -2.099 -1.654 0.453
C -1.085 -2.009 1.381
H 1.450 -1.741 -4.158
H -1.308 2.834 2.441
H -3.830 -1.961 1.670
C -0.453 -1.801 -1.337
H 2.205 1.823 1.763
H -2.540 -1.321 -1.605
H -0.882 -1.452 -3.424
N 3.690 0.306 0.209
C 1.194 -1.842 -3.113
H -4.444 0.384 1.949
H 0.975 -2.473 1.693
H -3.220 1.117 -0.290
C -3.425 0.154 1.633
H -4.150 -1.197 0.120
H -0.322 1.394 2.785
H -1.292 3.363 -0.222
H -3.330 2.235 1.055
C -0.680 2.467 -0.111
H 0.691 3.672 1.216
C -0.689 2.053 1.997
C 0.562 -2.103 -0.394
C 2.206 -2.134 -2.171
H -0.309 2.157 -1.086
H -2.824 0.101 2.545
C -1.779 -1.588 -0.880
C 1.538 1.730 0.904

C[C@H]1[C@H](CN(C)c2ccno2)[C@H](CO)[C@@H](N)[C@H]2[C@H](CO)CC[C@H]12, C17H29N3O3:

Rotational constants (GHz): 0.506, 0.141, 0.130

52
C[C@H]1[C@H](CN(C)c2ccno2)[C@H](CO)[C@@H](N)[C@H]2[C@H](CO)CC[C@H]12
N -1.635 -0.360 5.380
C 1.237 0.813 -1.534
H -2.797 1.653 -1.956
H 3.521 2.054 -0.699
O 2.424 0.516 1.608
H -1.000 2.192 -3.572
C -1.775 -0.562 1.245
C -2.629 0.808 -1.290
H -0.462 3.035 -2.129
H -0.419 0.060 -2.661
H -1.070 -1.318 -0.627
N -1.440 -1.682 2.126
H -2.824 -3.210 1.633
H 4.008 0.546 -2.295
H 1.644 3.279 -3.055
H 1.199 2.326 -4.462
H 2.582 -0.460 -0.454
C -1.749 -3.000 1.612
C 1.196 2.338 -3.373
H -2.080 -1.905 6.649
H 1.963 0.306 -3.473
O 3.693 2.457 -1.554
C 0.634 -0.570 0.426
C 1.552 -0.481 -0.810
C 2.011 1.163 -2.796
H -1.230 -3.753 2.202
C 1.002 0.465 1.487
N 1.460 -1.624 -1.717
H -1.028 1.681 -0.173
O -1.462 -0.302 3.978
H -1.706 0.353 1.829
C -0.238 2.198 -2.794
C -1.639 -1.531 3.467
H 1.391 1.636 -0.824
H 0.505 -1.800 -1.999
H 2.633 0.952 2.436
H 0.791 -1.554 0.878
H 3.934 1.862 -3.463
C 3.480 1.468 -2.554
H -3.347 0.887 -0.476
H -1.397 -3.073 0.587
H 0.554 0.184 2.442
H -2.815 -0.663 0.919
H 0.621 1.454 1.218
C -0.853 -0.464 0.027
C -0.217 0.897 -1.978
C -1.183 0.797 -0.803
H -2.849 -0.105 -1.850
H -2.145 -3.469 4.385
H 1.788 -2.461 -1.254
C -1.903 -1.614 5.627
C -1.932 -2.420 4.465

C[C@H]1[C@H](CN(C)c2ccno2)[C@@H](CO)[C@H](N)[C@H]2[C@@H](CO)CC[C@H]12, C17H29N3O3:

Rotational constants (GHz): 0.442, 0.160, 0.141

52
C[C@H]1[C@H](CN(C)c2ccno2)[C@@H](CO)[C@H](N)[C@H]2[C@@H](CO)CC[C@H]12
H 0.463 0.661 0.623
H -1.755 1.778 -3.958
H 0.095 -0.622 -3.860
H 4.135 3.316 3.664
H 0.512 1.091 -3.869
H -1.381 -1.484 -2.041
C 2.187 0.552 -1.523
H -2.742 2.017 -1.604
H -2.029 0.518 0.145
H 2.352 0.603 -2.598
H -3.118 -2.142 -0.388
H -0.389 1.338 -1.588
O 2.474 1.577 1.592
H -3.799 1.896 -3.005
H -1.959 -1.856 2.119
C 2.250 -1.463 3.463
C 2.512 0.722 2.624
H 3.306 -1.737 3.370
C 1.760 -0.979 1.081
C 3.572 2.542 3.171
H 2.076 -1.066 4.460
O -4.491 0.918 -1.385
H 1.620 -2.058 1.151
H -1.925 0.270 -4.832
H -0.250 0.218 2.839
H 2.060 1.569 -1.149
H 3.094 0.150 -1.078
C 0.605 -0.366 0.275
H -3.443 -1.216 0.917
C -1.554 -0.446 -1.717
C 0.942 -0.282 -1.227
H 2.712 -0.811 0.578
C -1.894 -0.498 -0.238
H -3.251 -0.573 -3.082
C -3.392 1.330 -2.165
C 3.206 1.267 3.667
N 3.160 2.756 1.950
H -0.576 -2.151 0.096
N 1.852 -0.476 2.467
H 3.427 0.835 4.623
H 1.098 -1.304 -1.602
C -0.197 0.362 -3.481
H -0.255 -1.959 2.460
C -1.015 -1.326 1.997
H -4.218 0.128 -0.888
C -1.644 0.695 -3.870
N -3.175 -1.187 -0.057
C -0.709 -1.141 0.513
O -1.146 -0.106 2.701
H 1.641 -2.354 3.342
C -0.253 0.311 -1.959
C -2.553 0.182 -2.720

C[C@H]1[C@H](CN(C)c2ccno2)[C@@H](CO)[C@@H](N)[C@@H]2[C@@H](CO)CC[C@H]12, C17H29N3O3:

Rotational constants (GHz): 0.379, 0.197, 0.164

52
C[C@H]1[C@H](CN(C)c2ccno2)[C@@H](CO)[C@@H](N)[C@@H]2[C@@H](CO)CC[C@H]12
H 3.302 4.104 -0.113
H 1.971 -0.213 1.192
C -2.681 -2.884 0.647
H -2.725 -0.277 2.947
H -3.589 -2.677 0.076
C 1.131 -0.313 -0.795
H -0.252 0.187 1.366
C 2.038 4.108 1.742
C 2.759 3.578 0.648
C 3.649 1.475 -1.202
C 2.570 2.227 0.781
N 3.007 1.164 0.057
H -1.361 -1.857 1.969
C -0.606 1.085 -1.973
H -1.851 2.424 -2.668
H 2.387 -2.679 -1.316
H 0.583 1.736 -0.382
H -1.980 2.107 0.130
C 1.304 -2.750 -1.428
H -2.571 -0.458 -0.426
H 3.051 -0.898 -0.007
C -1.694 -0.796 0.134
H -1.250 0.259 -2.277
H -1.268 2.125 1.587
C -0.937 -1.840 -0.725
H -1.787 -3.841 -1.124
O -1.373 2.282 -1.849
O -4.143 -0.083 1.467
H -0.747 -3.755 0.289
H 4.459 2.183 -1.038
H 0.164 1.215 -2.740
H -2.901 -3.687 1.350
H 2.953 1.902 -1.932
C -2.217 -1.603 1.328
H -1.155 -1.690 -1.785
H 0.785 -1.993 0.503
C -0.874 0.437 0.502
H -3.842 -1.625 2.742
N -1.763 1.529 0.934
H 4.070 0.559 -1.611
C 0.579 -1.740 -0.546
H 1.013 -3.773 -1.191
H 1.063 -2.567 -2.477
C -1.507 -3.212 -0.280
H 1.912 5.140 2.023
O 1.809 1.969 1.856
C 0.080 0.801 -0.643
C 2.314 -0.111 0.165
H 1.520 -0.278 -1.820
N 1.458 3.195 2.475
H -3.612 0.695 1.235
C -3.245 -0.887 2.203